**Bond dissociation enthalpies of Nc1cc(Cc2ccccc2)c(S)o1, computed (gas phase, 298.15 K, from a machine-learned potential, ±0.6 kcal/mol)**

| bond | radicals formed | bond dissociation enthalpy (kcal/mol) |
| --- | --- | --- |
| C-H | Nc1[c]c(Cc2ccccc2)c(S)o1 + [H] (hydrogen atom) | 120.5 |
| C-H | Nc1cc(Cc2cc[c]cc2)c(S)o1 + [H] (hydrogen atom) | 112.8 |
| C-H | Nc1cc(Cc2[c]cccc2)c(S)o1 + [H] (hydrogen atom) | 112.5 |
| C-H | Nc1cc(Cc2c[c]ccc2)c(S)o1 + [H] (hydrogen atom) | 112.4 |
| C-N | [NH2] (amino radical) + Sc1o[c]cc1Cc1ccccc1 | 111.5 |
| C-C | Nc1c[c]c(S)o1 + [CH2]c1ccccc1 (benzyl radical) | 99.2 |
| C-S | Nc1cc(Cc2ccccc2)[c]o1 + [SH] (sulfanyl radical) | 97.6 |
| C-C | [CH2]c1cc(N)oc1S + [c]1ccccc1 (phenyl radical) | 90.4 |
| C-H | Nc1cc([CH]c2ccccc2)c(S)o1 + [H] (hydrogen atom) | 84.9 |
| N-H | [NH]c1cc(Cc2ccccc2)c(S)o1 + [H] (hydrogen atom) | 78.1 |
| S-H | Nc1cc(Cc2ccccc2)c([S])o1 + [H] (hydrogen atom) | 66.1 |